# Bond dissociation enthalpies of CS(=O)(=O)CC(=O)C=CCC1CC1 (computed, isolated molecules, 298.15 K, ±2 kJ/mol)

bond: radicals formed; bond dissociation enthalpy (kJ/mol)
C-H: CS(=O)(=O)CC(=O)C=CCC1[CH]C1 + [H]; 456.0
C-H: CS(=O)(=O)CC(=O)[C]=CCC1CC1 + [H]; 449.3
C-H: CS(=O)(=O)CC(=O)C=[C]CC1CC1 + [H]; 448.6
C-H: CS(=O)(=O)CC(=O)C=CC[C]1CC1 + [H]; 446.1
C-H: [CH2]S(=O)(=O)CC(=O)C=CCC1CC1 + [H]; 438.8
C-C: CS(=O)(=O)C[C]=O + [CH]=CCC1CC1; 421.4
C-C: [CH]=CC(=O)CS(C)(=O)=O + [CH2]C1CC1; 417.8
C-H: CS(=O)(=O)[CH]C(=O)C=CCC1CC1 + [H]; 412.3
C-C: [CH2]S(C)(=O)=O + O=[C]C=CCC1CC1; 357.1
C-C: [CH2]C=CC(=O)CS(C)(=O)=O + [CH]1CC1; 340.8
C-H: CS(=O)(=O)CC(=O)C=C[CH]C1CC1 + [H]; 332.7
C-S: [CH3] + O=C(C=CCC1CC1)C[S](=O)=O; 310.3
C-S: C[S](=O)=O + [CH2]C(=O)C=CCC1CC1; 273.3